Enthalpies of homolysis (calculated, isolated molecules, 298.15 K, some bonds left out, ±0.5 kcal/mol):

C=CCC=C=CCCOC:

bond	radicals formed	enthalpy of homolysis (kcal/mol)
C-H	[CH]=CCC=C=CCCOC + hydrogen atom, [H]	111.1
C-H	C=[C]CC=C=CCCOC + hydrogen atom, [H]	108.4
C-H	[CH2]OCCC=C=CCC=C + hydrogen atom, [H]	96.2
C-H	C=CCC=C=CC[CH]OC + hydrogen atom, [H]	95.1
C-H	C=CC[C]=C=CCCOC + hydrogen atom, [H]	88.5
C-H	C=CCC=C=[C]CCOC + hydrogen atom, [H]	87.8
C-H	C=CCC=C=C[CH]COC + hydrogen atom, [H]	87.5
C-C	vinyl radical, [CH]=C + [CH2]C=C=CCCOC	87.5
C-O	[CH2]CC=C=CCC=C + methoxy radical, C[O]	86.3
C-C	[CH]=C=CCC=C + [CH2]COC	80.0
C-H	C=C[CH]C=C=CCCOC + hydrogen atom, [H]	77.4
C-C	[CH2]C=C=CCC=C + [CH2]OC	74.0
C-C	allyl radical, [CH2]C=C + [CH]=C=CCCOC	64.4

C=CCC=C=CCc1ccncc1:

bond	radicals formed	enthalpy of homolysis (kcal/mol)
C-H	C=CCC=C=CCc1[c]cncc1 + hydrogen atom, [H]	113.9
C-H	[CH]=CCC=C=CCc1ccncc1 + hydrogen atom, [H]	111.7
C-H	C=[C]CC=C=CCc1ccncc1 + hydrogen atom, [H]	108.2
C-H	C=CCC=C=CCc1c[c]ncc1 + hydrogen atom, [H]	107.2
C-C	[CH2]C=C=CCC=C + [c]1ccncc1	90.4
C-H	C=CC[C]=C=CCc1ccncc1 + hydrogen atom, [H]	88.5
C-H	C=CCC=C=[C]Cc1ccncc1 + hydrogen atom, [H]	88.4
C-C	vinyl radical, [CH]=C + [CH2]C=C=CCc1ccncc1	88.2
C-H	C=CCC=C=C[CH]c1ccncc1 + hydrogen atom, [H]	80.0
C-H	C=C[CH]C=C=CCc1ccncc1 + hydrogen atom, [H]	77.7
C-C	[CH]=C=CCC=C + [CH2]c1ccncc1	68.6
C-C	allyl radical, [CH2]C=C + [CH]=C=CCc1ccncc1	65.3

C=CCC=C=Cc1ccc(C)cc1:

bond	radicals formed	enthalpy of homolysis (kcal/mol)
C-H	C=CCC=C=Cc1[c]cc(C)cc1 + hydrogen atom, [H]	112.9
C-H	C=CCC=C=Cc1c[c]c(C)cc1 + hydrogen atom, [H]	112.4
C-H	[CH]=CCC=C=Cc1ccc(C)cc1 + hydrogen atom, [H]	111.3
C-H	C=[C]CC=C=Cc1ccc(C)cc1 + hydrogen atom, [H]	107.8
C-C	C=CCC=C=Cc1cc[c]cc1 + methyl radical, [CH3]	103.4
C-C	[CH]=C=CCC=C + Cc1cc[c]cc1	96.0
C-H	[CH2]c1ccc(C=C=CCC=C)cc1 + hydrogen atom, [H]	88.3
C-C	vinyl radical, [CH]=C + [CH2]C=C=Cc1ccc(C)cc1	87.8
C-H	C=CCC=C=[C]c1ccc(C)cc1 + hydrogen atom, [H]	86.0
C-H	C=CC[C]=C=Cc1ccc(C)cc1 + hydrogen atom, [H]	81.4
C-H	C=C[CH]C=C=Cc1ccc(C)cc1 + hydrogen atom, [H]	78.4
C-C	allyl radical, [CH2]C=C + [CH]=C=Cc1ccc(C)cc1	58.5

CC#CC=C=CCN(C)C:

bond	radicals formed	enthalpy of homolysis (kcal/mol)
C-C	methyl radical, [CH3] + [C]#CC=C=CCN(C)C	122.5
C-C	[C]#CC + [CH]=C=CCN(C)C	114.9
C-H	[CH2]N(C)CC=C=CC#CC + hydrogen atom, [H]	92.3
C-H	[CH2]C#CC=C=CCN(C)C + hydrogen atom, [H]	88.1
C-H	CC#CC=C=[C]CN(C)C + hydrogen atom, [H]	83.0
C-H	CC#C[C]=C=CCN(C)C + hydrogen atom, [H]	82.1
C-H	CC#CC=C=C[CH]N(C)C + hydrogen atom, [H]	82.0
C-N	CC#CC=C=CC[N]C + methyl radical, [CH3]	79.6
C-N	[CH2]C=C=CC#CC + C[N]C	67.7
C-C	[CH]=C=CC#CC + [CH2]N(C)C	66.3

CC#CC=C=CCS(C)=O:

bond	radicals formed	enthalpy of homolysis (kcal/mol)
C-C	methyl radical, [CH3] + [C]#CC=C=CCS(C)=O	122.8
C-C	[C]#CC + [CH]=C=CCS(C)=O	114.2
C-H	[CH2]S(=O)CC=C=CC#CC + hydrogen atom, [H]	102.2
C-H	[CH2]C#CC=C=CCS(C)=O + hydrogen atom, [H]	89.1
C-H	CC#CC=C=C[CH]S(C)=O + hydrogen atom, [H]	88.1
C-H	CC#CC=C=[C]CS(C)=O + hydrogen atom, [H]	82.9
C-H	CC#C[C]=C=CCS(C)=O + hydrogen atom, [H]	81.4
C-C	[CH]=C=CC#CC + [CH2]S(C)=O	74.8
C-S	CC#CC=C=CC[S]=O + methyl radical, [CH3]	55.6
C-S	[CH2]C=C=CC#CC + C[S]=O	42.6

CC#CC=C=CC[SiH3]:

bond	radicals formed	enthalpy of homolysis (kcal/mol)
C-C	methyl radical, [CH3] + [C]#CC=C=CC[SiH3]	122.8
C-C	[C]#CC + [CH]=C=CC[SiH3]	113.5
Si-H	CC#CC=C=CC[SiH2] + hydrogen atom, [H]	92.2
C-H	[CH2]C#CC=C=CC[SiH3] + hydrogen atom, [H]	87.9
C-H	CC#CC=C=C[CH][SiH3] + hydrogen atom, [H]	86.9
C-H	CC#CC=C=[C]C[SiH3] + hydrogen atom, [H]	81.3
C-H	CC#C[C]=C=CC[SiH3] + hydrogen atom, [H]	80.8
C-Si	[CH2]C=C=CC#CC + [SiH3]	74.2
C-C	[CH]=C=CC#CC + [CH2][SiH3]	71.9

CC#CCC=C=CBr:

bond	radicals formed	enthalpy of homolysis (kcal/mol)
C-C	methyl radical, [CH3] + [C]#CCC=C=CBr	125.8
C-C	[C]#CC + [CH2]C=C=CBr	108.9
C-H	CC#CCC=C=[C]Br + hydrogen atom, [H]	94.9
C-H	[CH2]C#CCC=C=CBr + hydrogen atom, [H]	91.1
C-H	CC#CC[C]=C=CBr + hydrogen atom, [H]	88.6
C-H	CC#C[CH]C=C=CBr + hydrogen atom, [H]	77.8
C-C	[CH2]C#CC + [CH]=C=CBr	66.4
C-Br	[CH]=C=CCC#CC + bromine atom, [Br]	57.6

CC(=O)CC=C=CCC(C)(C)C:

bond	radicals formed	enthalpy of homolysis (kcal/mol)
C-H	[CH2]C(C)(C)CC=C=CCC(C)=O + hydrogen atom, [H]	102.6
C-H	[CH2]C(=O)CC=C=CCC(C)(C)C + hydrogen atom, [H]	96.2
C-H	CC(=O)C[C]=C=CCC(C)(C)C + hydrogen atom, [H]	88.2
C-H	CC(=O)CC=C=C[CH]C(C)(C)C + hydrogen atom, [H]	88.1
C-C	C[C](C)CC=C=CCC(C)=O + methyl radical, [CH3]	87.6
C-H	CC(=O)CC=C=[C]CC(C)(C)C + hydrogen atom, [H]	87.1
C-C	methyl radical, [CH3] + CC(C)(C)CC=C=CC[C]=O	84.4
C-H	CC(=O)[CH]C=C=CCC(C)(C)C + hydrogen atom, [H]	81.0
C-C	[CH]=C=CCC(C)=O + [CH2]C(C)(C)C	80.0
C-C	[CH2]C=C=CCC(C)=O + tert-butyl radical, C[C](C)C	74.7
C-C	[CH2]C(C)=O + [CH]=C=CCC(C)(C)C	73.3
C-C	acetyl radical, C[C]=O + [CH2]C=C=CCC(C)(C)C	70.7